Calculated positions (Å), relaxed molecules. Atoms in no particular order

H1: at (1.204, 1.164, 0.465)
F2: at (-1.355, -0.071, -2.192)
N3: at (1.092, 0.399, 1.102)
N4: at (-0.843, -0.250, -0.040)
O5: at (-0.411, -1.023, 2.042)
C6: at (-0.053, -0.332, 1.117)
F7: at (0.118, 1.295, -1.391)
H8: at (-1.599, -0.915, -0.027)
F9: at (0.632, -0.753, -1.732)
H10: at (1.575, 0.443, 1.979)
C11: at (-0.361, 0.045, -1.321)

SMILES: NC(=O)NC(F)(F)F


C1: at (1.760, -3.839, -0.800)
H2: at (-4.274, 3.039, 1.730)
H3: at (-1.898, 3.778, -3.467)
H4: at (-0.193, -2.058, 2.248)
C5: at (-3.249, 3.333, 1.945)
C6: at (1.466, -2.151, 0.909)
C7: at (-1.566, 3.188, -2.628)
H8: at (-0.109, -3.394, 0.156)
C9: at (-1.570, 2.085, 0.294)
C10: at (-0.116, -0.202, 1.232)
H11: at (-1.166, 3.701, -1.769)
C12: at (-1.702, 1.864, -2.703)
H13: at (3.749, -4.065, -1.578)
H14: at (1.340, -4.617, -1.423)
C15: at (3.113, -3.530, -0.888)
H16: at (3.238, -1.066, 1.437)
O17: at (-1.340, 0.928, -1.791)
C18: at (0.021, 0.198, -0.029)
H19: at (-3.033, 3.080, 2.982)
H20: at (-0.772, 0.360, 1.887)
C21: at (2.822, -1.845, 0.810)
C22: at (0.573, -1.389, 1.847)
H23: at (0.662, -0.338, -0.719)
C24: at (-2.325, 2.651, 1.045)
H25: at (-2.142, 1.384, -3.565)
C26: at (0.945, -3.154, 0.093)
C27: at (-0.657, 1.398, -0.624)
C28: at (3.642, -2.529, -0.080)
H29: at (0.111, 2.107, -0.955)
H30: at (-3.172, 4.412, 1.834)
H31: at (1.151, -1.045, 2.709)
H32: at (4.693, -2.283, -0.142)

SMILES: C=CO[C@@H](C#CC)/C=C/Cc1ccccc1